Isomers (calculated, gas phase, 298.15 K, ±0.2 kcal/mol)

**C9H10O2S**

| isomer | relative enthalpy (kcal/mol) |
| --- | --- |
| C=C[C@H](O/C=C\S)c1ccco1 | 0.0 |
| C=C[C@H](O/C=C/S)c1ccco1 | 3.1 |

**C10H15N3O4S**

| isomer | relative enthalpy (kcal/mol) |
| --- | --- |
| Cn1nc(O)c2c1[C@H](S(C)(=O)=O)C[C@H](/C=N/O)C2 | 1.2 |
| Cn1nc(O)c2c1[C@H](S(C)(=O)=O)C[C@@H](/C=N\O)C2 | 0.0 |
| Cn1nc(O)c2c1[C@H](S(C)(=O)=O)C[C@H](/C=N\O)C2 | 1.4 |
| Cn1nc(O)c2c1[C@H](S(C)(=O)=O)C[C@@H](/C=N/O)C2 | 0.2 |